Distorted molecules: calculated forces (eV/Å, ±0.009) and positions (Å); atoms in the order of the SMILES, hydrogens last

**O=C(O)OCc1ccc(F)cc1**

Energy above the relaxed shape: 1.410 eV

19
forces, positions
O 0.331 1.412 0.832 -1.501 -1.829 -1.584
C 0.509 -0.267 -2.655 -2.104 -1.586 -0.547
O -2.244 2.690 4.420 -2.776 -2.540 0.002
O 1.234 0.078 -1.544 -2.304 -0.412 0.074
C -0.683 1.907 5.224 -1.483 0.645 -0.601
C 1.146 -0.069 1.585 -0.083 0.642 -0.112
C 0.787 -1.927 -4.150 0.214 1.165 1.218
C 2.540 0.726 2.363 1.492 1.102 1.635
C 1.856 1.053 2.638 2.525 0.613 0.818
F -2.224 0.192 0.165 3.884 0.618 1.191
C 0.729 -3.088 -5.147 2.275 0.170 -0.384
C -0.931 1.761 2.413 0.962 0.099 -0.875
H 0.864 -3.139 -2.134 -2.671 -3.346 -0.380
H 0.200 -1.582 -0.291 -1.940 1.642 -0.278
H -0.589 -0.806 -4.191 -1.489 0.624 -1.592
H -1.967 1.020 1.609 -0.516 1.615 1.762
H -0.304 -0.272 -0.862 1.785 1.480 2.640
H -1.281 1.192 1.420 3.090 -0.319 -1.050
H 0.026 -0.886 -1.694 0.685 -0.260 -1.804

**C=C(C)/C=C\N(C)CC(C)=O**

Energy above the relaxed shape: 6.433 eV

26
forces, positions
C -5.646 -7.001 14.102 2.287 -0.433 0.805
C 0.270 -0.966 2.707 1.161 -1.239 0.699
C 0.279 -2.587 -1.008 0.643 -1.981 2.029
C 1.764 -0.974 3.507 0.452 -1.723 -0.533
C 0.791 2.460 -0.840 0.013 -0.958 -1.493
N -1.722 1.087 1.110 0.165 0.444 -1.691
C -1.137 -16.255 -1.017 -0.616 0.994 -2.820
C 6.601 -2.573 -0.103 -0.166 1.362 -0.540
C -5.210 -2.115 -4.559 -1.324 1.109 0.232
C -0.378 0.678 8.428 -1.333 1.723 1.475
O 2.476 1.203 2.337 -2.313 0.527 -0.335
H -0.898 -0.017 -4.285 2.704 -0.306 2.021
H 4.640 6.028 -10.759 2.517 -0.064 0.039
H 1.068 0.518 -0.458 -0.438 -1.880 2.322
H -0.239 2.376 -0.681 0.735 -3.181 1.972
H -0.112 0.881 0.171 1.317 -1.871 2.873
H -0.397 1.171 -0.848 0.409 -2.839 -0.464
H -1.214 -1.275 -2.132 -0.200 -1.395 -2.390
H -1.759 0.439 0.543 -1.632 0.762 -2.755
H -0.321 2.739 2.505 -0.350 0.190 -3.827
H 3.574 12.331 -2.469 -0.354 1.822 -2.959
H -2.214 0.848 -1.399 0.792 1.196 0.193
H -0.171 0.928 -0.136 -0.085 2.357 -0.906
H 2.479 0.796 -2.267 -2.365 1.577 2.150
H -1.344 1.427 -1.776 -0.597 1.062 2.198
H -1.181 -2.143 -0.671 -0.857 2.797 1.603

**COC(CCCl)OC**

Energy above the relaxed shape: 6.786 eV

19
forces, positions
C -3.664 -6.894 7.393 0.492 -1.116 1.905
O 2.694 6.885 -8.149 1.135 -0.280 1.263
C -2.500 5.739 0.476 0.528 0.041 -0.078
C 9.891 -1.652 4.499 -0.082 -0.957 -1.073
C -8.474 2.158 -1.583 -0.280 -0.514 -2.373
Cl 1.933 0.693 -0.694 0.744 0.483 -3.239
O 0.703 -0.350 0.102 -0.810 0.773 0.167
C -1.497 -4.072 6.268 -0.712 2.061 0.757
H 3.308 -0.768 -1.231 -0.727 -0.843 2.264
H -0.924 1.221 1.547 0.602 -2.157 1.358
H -2.405 -0.587 -2.468 1.188 -1.149 2.977
H -0.054 -3.089 1.189 1.063 1.011 -0.568
H -2.608 0.438 0.700 1.085 -1.521 -1.292
H -1.706 -0.809 -0.635 -0.535 -1.664 -0.430
H 0.079 0.146 -1.183 -0.615 -1.411 -2.867
H 3.005 -2.379 -0.387 -1.431 0.268 -2.291
H 2.033 3.202 -2.785 0.035 2.609 0.399
H -1.617 0.254 -1.537 -0.107 1.879 1.806
H 1.802 -0.138 -1.521 -1.739 2.414 1.148

**CC(=O)OC(C[SiH3])OC(C)=O**

Energy above the relaxed shape: 5.535 eV

23
forces, positions
C 5.582 -2.863 -2.367 1.852 -0.039 3.270
C 0.596 -1.901 -0.793 1.713 -0.038 1.649
O -1.136 1.710 4.082 2.319 -0.571 0.671
O -2.653 1.231 -3.599 0.572 0.561 1.502
C -7.427 -0.989 8.654 0.046 0.661 -0.002
C -2.275 -8.076 -3.080 -1.025 1.758 -0.005
Si 0.996 3.379 2.095 -1.712 1.836 -1.826
O -2.422 4.098 7.338 -0.422 -0.653 -0.353
C -0.847 -10.024 -1.796 -0.101 -1.038 -1.459
C -1.307 3.209 -6.160 -0.473 -2.641 -1.466
O 2.789 3.767 -4.579 0.485 -0.548 -2.307
H -0.439 0.237 -0.463 1.201 -0.728 3.796
H -2.715 1.867 1.065 2.963 -0.666 3.215
H -0.209 -0.309 -0.616 1.992 0.925 3.774
H 8.370 2.086 -5.828 0.752 0.780 -0.561
H 3.641 7.223 2.322 -0.750 2.532 0.448
H -0.661 -1.299 -0.868 -1.739 1.590 0.822
H -0.025 -0.033 -0.558 -2.731 2.887 -1.560
H -0.737 -0.675 0.118 -0.576 2.434 -2.639
H -0.469 -1.662 -0.680 -2.404 0.694 -2.205
H -1.278 1.560 2.212 -0.231 -3.148 -2.536
H -1.361 -0.080 -0.344 -1.436 -2.792 -1.055
H 3.988 -2.456 3.844 0.086 -3.190 -0.900

**C/C=C(/C)C#N**

Energy above the relaxed shape: 0.643 eV

13
forces, positions
C 1.519 0.365 1.766 -0.559 0.730 -1.756
C -1.945 -0.758 1.489 -0.709 0.165 -0.398
C 0.876 0.657 -2.567 0.267 -0.185 0.472
C -3.753 -3.758 0.781 0.117 -0.771 1.772
C -1.633 0.300 0.289 1.660 -0.030 0.050
N 1.023 -0.009 -0.279 2.743 0.215 -0.249
H 0.905 0.239 0.038 0.462 0.864 -2.031
H -0.767 1.691 0.063 -1.048 1.647 -1.837
H -1.418 -2.102 -1.914 -0.952 0.160 -2.498
H 2.166 0.313 -0.689 -1.807 0.003 -0.020
H 1.758 0.518 -0.507 -1.011 -0.941 2.017
H 0.064 1.085 -0.280 0.508 -1.824 1.856
H 1.207 1.456 1.810 0.487 -0.221 2.552

**N#CCOCN**

Energy above the relaxed shape: 1.770 eV

12
forces, positions
N 0.014 -0.016 0.017 2.601 -1.074 1.151
C -0.023 0.026 -0.028 2.040 -0.409 0.392
C 0.019 -0.033 0.032 1.292 0.430 -0.570
O -0.247 0.144 0.258 0.026 0.787 -0.094
C 2.783 -1.007 -3.132 -0.867 -0.339 -0.013
N -2.030 0.843 9.164 -2.159 -0.057 0.181
H -0.012 -0.002 0.016 1.850 1.348 -0.735
H -0.029 0.013 0.023 1.233 -0.115 -1.518
H 1.267 -0.418 -0.469 -0.961 -0.771 -1.012
H -0.351 0.100 0.166 -0.439 -1.084 0.661
H -0.870 -1.886 -3.921 -2.083 0.416 1.403
H -0.519 2.237 -2.127 -2.552 0.761 -0.128